**Calculated conformers (gas phase, atoms numbered as in the SMILES, hydrogens last, ±0.1 kcal/mol)**

COC(=O)c1nocc1[P@@](C)CCCO:

conformer  shape                                                                                           energy above the lowest (kcal/mol)
1          C1-O2-C3-O4 0°; O2-C3-C5-N6 8°; C8-C9-P10-C11 8°; C9-P10-C12-C13 -177°; P10-C12-C13-C14 -176°   0.00
2          C1-O2-C3-O4 1°; O2-C3-C5-N6 7°; C8-C9-P10-C11 8°; C9-P10-C12-C13 178°; P10-C12-C13-C14 -176°    0.00
3          C1-O2-C3-O4 1°; O2-C3-C5-N6 4°; C8-C9-P10-C11 128°; C9-P10-C12-C13 69°; P10-C12-C13-C14 67°     0.19
4          C1-O2-C3-O4 1°; O2-C3-C5-N6 8°; C8-C9-P10-C11 10°; C9-P10-C12-C13 -44°; P10-C12-C13-C14 178°    0.31
5          C1-O2-C3-O4 1°; O2-C3-C5-N6 -166°; C8-C9-P10-C11 4°; C9-P10-C12-C13 176°; P10-C12-C13-C14 -72°  0.36

C#C[C@@H](CCO)c1ccccc1:

conformer  shape                                                                    energy above the lowest (kcal/mol)
1          C2-C3-C4-C5 -62°; C3-C4-C5-O6 -62°; C4-C5-O6-H19 174°; C2-C3-C7-C8 153°  0.00
2          C2-C3-C4-C5 -175°; C3-C4-C5-O6 57°; C4-C5-O6-H19 69°; C2-C3-C7-C8 141°   0.17
3          C2-C3-C4-C5 -52°; C3-C4-C5-O6 -55°; C4-C5-O6-H19 85°; C2-C3-C7-C8 151°   0.33
4          C2-C3-C4-C5 68°; C3-C4-C5-O6 83°; C4-C5-O6-H19 -67°; C2-C3-C7-C8 -25°    0.63
5          C2-C3-C4-C5 176°; C3-C4-C5-O6 56°; C4-C5-O6-H19 -90°; C2-C3-C7-C8 126°   0.85

O=CC[C@@H](Br)CO:

conformer  shape                                                                                                  energy above the lowest (kcal/mol)
1          O1-C2-C3-C4 -4°; C2-C3-C4-Br5 168°; C3-C4-C6-O7 -56°; C4-C6-O7-H14 -65°                                0.00
2          O1-C2-C3-C4 13°; C2-C3-C4-Br5 73°; C3-C4-C6-O7 -56°; C4-C6-O7-H14 -64°                                 0.91
3          O1-C2-C3-C4 13°; C2-C3-C4-Br5 73°; C3-C4-C6-O7 178°; C4-C6-O7-H14 59°                                  1.37
4          O1-C2-C3-C4 14°; C2-C3-C4-Br5 77°; C3-C4-C6-O7 61°; C4-C6-O7-H14 77°                                   1.82
5          O1-C2-C3-C4 9°; C2-C3-C4-Br5 178°; C3-C4-C6-O7 89°; C4-C6-O7-H14 -53°; hydrogen bond O7-H···O1 1.87 Å  1.91

14
O=CC[C@@H](Br)CO conformer 1, 0.00 kcal/mol
O -1.110 1.800 -1.129
C -0.536 1.906 -0.073
C 0.473 0.919 0.451
C 0.624 -0.295 -0.441
Br 2.219 -1.290 0.122
C -0.565 -1.237 -0.390
O -0.859 -1.674 0.918
H -0.719 2.776 0.581
H 0.174 0.618 1.457
H 1.420 1.453 0.556
H 0.824 -0.006 -1.469
H -1.440 -0.690 -0.739
H -0.390 -2.078 -1.064
H -0.115 -2.203 1.220

14
O=CC[C@@H](Br)CO conformer 2, 0.91 kcal/mol
O 2.764 0.398 0.269
C 2.148 -0.633 0.161
C 0.645 -0.718 0.158
C -0.041 0.618 -0.009
Br 0.158 1.217 -1.866
C -1.520 0.578 0.319
O -2.222 -0.392 -0.426
H 2.677 -1.598 0.087
H 0.356 -1.150 1.124
H 0.315 -1.433 -0.596
H 0.463 1.385 0.574
H -1.628 0.292 1.367
H -1.951 1.573 0.189
H -2.163 -0.138 -1.352

14
O=CC[C@@H](Br)CO conformer 3, 1.37 kcal/mol
O -0.836 -1.631 -2.084
C -0.919 -1.895 -0.912
C -0.353 -1.033 0.188
C 0.057 0.349 -0.265
Br -1.550 1.424 -0.589
C 0.910 1.065 0.762
O 1.343 2.332 0.337
H -1.405 -2.828 -0.577
H 0.526 -1.564 0.574
H -1.068 -0.986 1.012
H 0.553 0.316 -1.231
H 1.813 0.472 0.919
H 0.368 1.119 1.712
H 0.560 2.860 0.154

14
O=CC[C@@H](Br)CO conformer 4, 1.82 kcal/mol
O 2.480 -0.917 0.652
C 2.213 0.067 0.008
C 0.810 0.522 -0.292
C -0.244 -0.153 0.554
Br -0.249 0.615 2.348
C -1.644 -0.002 -0.017
O -1.724 -0.588 -1.305
H 3.015 0.684 -0.432
H 0.753 1.608 -0.203
H 0.617 0.283 -1.344
H 0.007 -1.200 0.706
H -2.373 -0.434 0.669
H -1.879 1.054 -0.141
H -1.784 -1.540 -1.203